**Computed conformers (gas phase, atoms numbered as in the SMILES, hydrogens last, ±0.4 kJ/mol)**

**CO[C@@H]1CCCC[C@@H]1S**

conformer: shape | energy above the lowest (kJ/mol)
1: C1-O2-C3-C4 -83°; C7-C8-S9-H23 -71°; O2 on C3 axial; S9 on C8 equatorial | 0.00
2: C1-O2-C3-C4 -170°; C7-C8-S9-H23 -158°; O2 on C3 equatorial; S9 on C8 axial | 2.62
3: C1-O2-C3-C4 -82°; C7-C8-S9-H23 84°; O2 on C3 axial; S9 on C8 equatorial | 6.37
4: C1-O2-C3-C4 -173°; C7-C8-S9-H23 50°; O2 on C3 equatorial; S9 on C8 axial | 6.84
5: C1-O2-C3-C4 -69°; C7-C8-S9-H23 35°; O2 on C3 equatorial; S9 on C8 axial | 11.63

**CS(=O)(=O)/C=C/C(=O)OCOC(F)(F)F**

1: C1-S2-C5-C6 119°; C5-C6-C7-O8 3°; C6-C7-O9-C10 -179°; C7-O9-C10-O11 81°; O9-C10-O11-C12 88° | 0.00
2: C1-S2-C5-C6 118°; C5-C6-C7-O8 2°; C6-C7-O9-C10 -177°; C7-O9-C10-O11 108°; O9-C10-O11-C12 -85° | 1.33
3: C1-S2-C5-C6 116°; C5-C6-C7-O8 -1°; C6-C7-O9-C10 -176°; C7-O9-C10-O11 82°; O9-C10-O11-C12 -159° | 5.90
4: C1-S2-C5-C6 116°; C5-C6-C7-O8 -176°; C6-C7-O9-C10 -179°; C7-O9-C10-O11 -173°; O9-C10-O11-C12 -89° | 6.51

**CS(=O)(=O)/C=C\C(=O)OCOC(F)(F)F**

1: C1-S2-C5-C6 -87°; C5-C6-C7-O8 67°; C6-C7-O9-C10 178°; C7-O9-C10-O11 81°; O9-C10-O11-C12 84° | 0.00
2: C1-S2-C5-C6 94°; C5-C6-C7-O8 121°; C6-C7-O9-C10 174°; C7-O9-C10-O11 87°; O9-C10-O11-C12 88° | 3.13
3: C1-S2-C5-C6 87°; C5-C6-C7-O8 -68°; C6-C7-O9-C10 -179°; C7-O9-C10-O11 -164°; O9-C10-O11-C12 91° | 5.58

**O=C(Nc1ccc[nH]1)[C@@H](c1cnsn1)C(F)(F)F**

1: O1-C2-N3-C4 0°; C2-N3-C4-C5 -179°; O1-C2-C9-C10 134°; C2-C9-C10-C11 -128°; C2-C9-C15-F16 172°; hydrogen bond N3-H···N14 2.11 Å; hydrogen bond N8-H···O1 2.05 Å | 0.00
2: O1-C2-N3-C4 -1°; C2-N3-C4-C5 -179°; O1-C2-C9-C10 -35°; C2-C9-C10-C11 57°; C2-C9-C15-F16 60°; hydrogen bond N8-H···O1 2.06 Å | 5.41
3: O1-C2-N3-C4 -2°; C2-N3-C4-C5 -180°; O1-C2-C9-C10 -48°; C2-C9-C10-C11 54°; C2-C9-C15-F16 175°; hydrogen bond N8-H···O1 2.06 Å | 5.50
4: O1-C2-N3-C4 3°; C2-N3-C4-C5 175°; O1-C2-C9-C10 -102°; C2-C9-C10-C11 68°; C2-C9-C15-F16 55°; hydrogen bond N8-H···O1 2.06 Å | 8.93

**O=C(NC(F)(F)c1nnc[nH]1)C1S[C@@H]2CC[C@H]2S1**

1: O1-C2-N3-C4 5°; C2-N3-C4-F5 59°; N3-C4-C7-N8 -117°; O1-C2-C12-S13 -154°; hydrogen bond N11-H···O1 1.98 Å | 0.00
2: O1-C2-N3-C4 -1°; C2-N3-C4-F5 -176°; N3-C4-C7-N8 115°; O1-C2-C12-S13 171°; hydrogen bond N11-H···O1 1.99 Å | 0.24
3: O1-C2-N3-C4 -5°; C2-N3-C4-F5 -59°; N3-C4-C7-N8 117°; O1-C2-C12-S13 -153°; hydrogen bond N11-H···O1 1.99 Å | 2.62

**O=C(NC(F)(F)c1nnc[nH]1)[C@H]1S[C@H]2CC[C@H]2S1**

1: O1-C2-N3-C4 -8°; C2-N3-C4-F5 64°; N3-C4-C7-N8 -106°; O1-C2-C12-S13 54°; hydrogen bond N11-H···O1 2.05 Å | 0.00
2: O1-C2-N3-C4 -10°; C2-N3-C4-F5 -58°; N3-C4-C7-N8 121°; O1-C2-C12-S13 52°; hydrogen bond N11-H···O1 1.95 Å | 3.08
3: O1-C2-N3-C4 -13°; C2-N3-C4-F5 -170°; N3-C4-C7-N8 119°; O1-C2-C12-S13 -27°; hydrogen bond N11-H···O1 1.97 Å | 9.49
4: O1-C2-N3-C4 -3°; C2-N3-C4-F5 62°; N3-C4-C7-N8 8°; O1-C2-C12-S13 13° | 11.11